Geometry, computed (gas phase, Å, at the energy minimum)

22
C8H13N
H -1.519 -1.427 -1.381
C 1.020 1.059 0.551
C 2.347 1.513 0.160
H 0.593 -0.163 -1.114
H -1.422 0.178 1.226
H 2.291 1.315 -1.977
H -2.643 -3.288 0.752
H 2.604 2.696 1.893
C 0.242 0.224 -0.165
H 3.002 -0.060 -1.145
C -3.216 -1.470 0.018
C 2.925 1.028 -1.137
C -1.863 -1.027 -0.432
C 3.028 2.350 0.960
H 0.644 1.434 1.498
C -1.073 -0.203 0.270
H -4.203 -3.245 0.293
H 4.015 2.703 0.697
N -3.274 -2.933 0.046
H -3.967 -1.131 -0.698
H 3.916 1.445 -1.295
H -3.446 -0.996 0.979

Structure: C=C(C)/C=C/C=C/CN